Calculated deprotonation enthalpies (gas phase, 298.15 K, from a machine-learned potential, ±1.9 kJ/mol)

C#CCNCC(=O)O

ion formed: atom; deprotonation enthalpy (kJ/mol)
C#CCNCC(=O)[O-]: O; 1416
[C-]#CCNCC(=O)O: C; 1514
C#CCN[CH-]C(=O)O: C; 1520

C=C(C)NCC(=O)O

C=C(C)NCC(=O)[O-]: O; 1406
C=C(C)N[CH-]C(=O)O: C; 1521

C=CCNCC(=O)O

C=CCNCC(=O)[O-]: O; 1421
C=CCN[CH-]C(=O)O: C; 1531